**Calculated electron affinities of radicals (isolated molecules, 298.15 K, ±2 kJ/mol)**

radical                   anion                      electron affinity (kJ/mol)
FCOc1cccc([S])c1          FCOc1cccc([S-])c1          242.9
N#C[CH]Oc1cccc(Br)c1      N#C[CH-]Oc1cccc(Br)c1      183.5
N#C[CH]Oc1cccc(C(N)=O)c1  N#C[CH-]Oc1cccc(C(N)=O)c1  191.9
N#CCOc1cccc(C([NH])=O)c1  N#CCOc1cccc(C([NH-])=O)c1  324.9
N#C[CH]Oc1cccc(C2CC2)c1   N#C[CH-]Oc1cccc(C2CC2)c1   163.4